Calculated conformers (gas phase, atoms numbered as in the SMILES, hydrogens last, ±0.1 kcal/mol)

**CC#C/C=C/C=C/C=C\c1ccccc1**

conformer	shape	relative energy (kcal/mol)
1	C4-C5-C6-C7 180°; C6-C7-C8-C9 175°; C8-C9-C10-C11 -40°	0.00
2	C4-C5-C6-C7 -21°; C6-C7-C8-C9 175°; C8-C9-C10-C11 143°	3.22
3	C4-C5-C6-C7 -20°; C6-C7-C8-C9 -176°; C8-C9-C10-C11 -141°	3.24
4	C4-C5-C6-C7 178°; C6-C7-C8-C9 34°; C8-C9-C10-C11 -140°	3.99
5	C4-C5-C6-C7 -28°; C6-C7-C8-C9 -36°; C8-C9-C10-C11 -45°	7.43

**C[C@H](CN(C)C)OC(=O)C[S@](C)=O**

conformer	shape	relative energy (kcal/mol)
1	C1-C2-C3-N4 153°; C2-C3-N4-C5 -169°; C1-C2-O7-C8 -80°; C2-O7-C8-O9 0°; O7-C8-C10-S11 103°	0.00
2	C1-C2-C3-N4 -178°; C2-C3-N4-C5 165°; C1-C2-O7-C8 -135°; C2-O7-C8-O9 3°; O7-C8-C10-S11 -112°	0.60
3	C1-C2-C3-N4 -178°; C2-C3-N4-C5 -74°; C1-C2-O7-C8 -140°; C2-O7-C8-O9 7°; O7-C8-C10-S11 -132°	0.62
4	C1-C2-C3-N4 68°; C2-C3-N4-C5 -161°; C1-C2-O7-C8 -156°; C2-O7-C8-O9 6°; O7-C8-C10-S11 51°	0.93
5	C1-C2-C3-N4 153°; C2-C3-N4-C5 64°; C1-C2-O7-C8 -82°; C2-O7-C8-O9 -2°; O7-C8-C10-S11 -97°	1.04

**C[C@H](CN(C)C)OC(=O)C[S@@](C)=O**

conformer	shape	relative energy (kcal/mol)
1	C1-C2-C3-N4 -177°; C2-C3-N4-C5 163°; C1-C2-O7-C8 -141°; C2-O7-C8-O9 11°; O7-C8-C10-S11 -177°	0.00
2	C1-C2-C3-N4 73°; C2-C3-N4-C5 -157°; C1-C2-O7-C8 -152°; C2-O7-C8-O9 -4°; O7-C8-C10-S11 -97°	0.20
3	C1-C2-C3-N4 -164°; C2-C3-N4-C5 177°; C1-C2-O7-C8 73°; C2-O7-C8-O9 -5°; O7-C8-C10-S11 -80°	0.42
4	C1-C2-C3-N4 58°; C2-C3-N4-C5 69°; C1-C2-O7-C8 -84°; C2-O7-C8-O9 -1°; O7-C8-C10-S11 102°	0.56
5	C1-C2-C3-N4 64°; C2-C3-N4-C5 -165°; C1-C2-O7-C8 -83°; C2-O7-C8-O9 1°; O7-C8-C10-S11 101°	0.58